# Computed enthalpies of isomers (isolated molecules, 298.15 K)

## C7H8FNO (±0.8 kJ/mol)

isomer                        enthalpy above the lowest of these (kJ/mol)
NC(=O)[C@H]1C=C[C@H](F)C=C1   1
NC(=O)[C@H]1C=C[C@@H](F)C=C1  0

## C8H9FN2O (±2 kJ/mol)

isomer                 enthalpy above the lowest of these (kJ/mol)
CN(Cc1ccc(F)cc1)N=O    272
O/N=C/CNc1cccc(F)c1    237
CCc1cc(F)cc(/C=N/O)n1  203
CN(C)c1cc(F)cc(C=O)n1  109
CC(=O)c1cc(F)nc(CN)c1  58
O=C(Cc1ccncc1)NCF      35
CC(=O)Nc1cccnc1CF      29
NC(=O)c1cccc(NCF)c1    0

## C7H6N2O2 (±2 kJ/mol)

isomer                   enthalpy above the lowest of these (kJ/mol)
N#CCc1cc([C@@H]2CO2)no1  340
C#Cc1cc(NC(C)=O)on1      316
CC#Cc1cc(C(N)=O)on1      286
C#Cc1cc(OC(C)=O)[nH]n1   255
C#Cc1cc(C(=O)OC)n[nH]1   253
C#Cc1cc(OC(C)=O)n[nH]1   250
C#Cc1cc(C(=O)OC)[nH]n1   246
CC(=O)Cc1cc(C#N)on1      236
Nc1cc(-c2ccco2)on1       233
CC#Cc1cc(C(=O)O)n[nH]1   185
CC(=O)Nc1cocc1C#N        98
Oc1ccc2nc(O)[nH]c2c1     0

## C10H12ClF3O3 (±1.1 kJ/mol)

isomer                                    enthalpy above the lowest of these (kJ/mol)
O=C(O[C@@]1(Cl)C[C@@H]1OC(F)(F)F)C1CCCC1  2
O=C(O[C@@]1(Cl)C[C@H]1OC(F)(F)F)C1CCCC1   0